# Computed enthalpies of homolysis (isolated molecules, 298.15 K, machine-learned potential, ±0.02 eV)

## N#Cc1ccc([N+](=O)[O-])cn1

{"bond": "C-N", "radicals_formed": "N#Cc1cc[c]cn1 + O=[N+][O-]", "enthalpy_of_homolysis_ev": 3.039}
{"bond": "C-H", "radicals_formed": "N#Cc1ccc([N+](=O)[O-])[c]n1 + [H]", "enthalpy_of_homolysis_ev": 4.789}
{"bond": "C-H", "radicals_formed": "N#Cc1[c]cc([N+](=O)[O-])cn1 + [H]", "enthalpy_of_homolysis_ev": 5.002}
{"bond": "C-H", "radicals_formed": "N#Cc1c[c]c([N+](=O)[O-])cn1 + [H]", "enthalpy_of_homolysis_ev": 5.038}
{"bond": "C-C", "radicals_formed": "[C]#N + O=[N+]([O-])c1cc[c]nc1", "enthalpy_of_homolysis_ev": 5.404}

## N#Cc1ccc([N+](=O)[O-])nc1

{"bond": "C-N", "radicals_formed": "N#Cc1cc[c]nc1 + O=[N+][O-]", "enthalpy_of_homolysis_ev": 2.800}
{"bond": "C-H", "radicals_formed": "N#Cc1[c]nc([N+](=O)[O-])cc1 + [H]", "enthalpy_of_homolysis_ev": 4.785}
{"bond": "C-H", "radicals_formed": "N#Cc1[c]cc([N+](=O)[O-])nc1 + [H]", "enthalpy_of_homolysis_ev": 4.990}
{"bond": "C-H", "radicals_formed": "N#Cc1c[c]c([N+](=O)[O-])nc1 + [H]", "enthalpy_of_homolysis_ev": 5.029}
{"bond": "C-C", "radicals_formed": "[C]#N + O=[N+]([O-])c1cc[c]cn1", "enthalpy_of_homolysis_ev": 5.698}

## NC(=O)c1ccc(-c2ccccc2)cn1

{"bond": "C-C", "radicals_formed": "N[C]=O + [c]1ccc(-c2ccccc2)cn1", "enthalpy_of_homolysis_ev": 4.362}
{"bond": "C-N", "radicals_formed": "[NH2] + O=[C]c1ccc(-c2ccccc2)cn1", "enthalpy_of_homolysis_ev": 4.548}
{"bond": "C-H", "radicals_formed": "NC(=O)c1ccc(-c2ccccc2)[c]n1 + [H]", "enthalpy_of_homolysis_ev": 4.662}
{"bond": "C-H", "radicals_formed": "NC(=O)c1c[c]c(-c2ccccc2)cn1 + [H]", "enthalpy_of_homolysis_ev": 4.869}
{"bond": "C-H", "radicals_formed": "NC(=O)c1ccc(-c2[c]cccc2)cn1 + [H]", "enthalpy_of_homolysis_ev": 4.883}
{"bond": "C-H", "radicals_formed": "NC(=O)c1ccc(-c2c[c]ccc2)cn1 + [H]", "enthalpy_of_homolysis_ev": 4.893}
{"bond": "C-H", "radicals_formed": "NC(=O)c1ccc(-c2cc[c]cc2)cn1 + [H]", "enthalpy_of_homolysis_ev": 4.905}
{"bond": "C-H", "radicals_formed": "NC(=O)c1[c]cc(-c2ccccc2)cn1 + [H]", "enthalpy_of_homolysis_ev": 5.006}
{"bond": "N-H", "radicals_formed": "[NH]C(=O)c1ccc(-c2ccccc2)cn1 + [H]", "enthalpy_of_homolysis_ev": 5.037}
{"bond": "C-C", "radicals_formed": "NC(=O)c1cc[c]cn1 + [c]1ccccc1", "enthalpy_of_homolysis_ev": 5.167}

## NC(=O)c1ccc(Br)cn1

{"bond": "C-Br", "radicals_formed": "NC(=O)c1cc[c]cn1 + [Br]", "enthalpy_of_homolysis_ev": 3.556}
{"bond": "C-C", "radicals_formed": "N[C]=O + Brc1cc[c]nc1", "enthalpy_of_homolysis_ev": 4.359}
{"bond": "C-N", "radicals_formed": "[NH2] + O=[C]c1ccc(Br)cn1", "enthalpy_of_homolysis_ev": 4.564}
{"bond": "C-H", "radicals_formed": "NC(=O)c1ccc(Br)[c]n1 + [H]", "enthalpy_of_homolysis_ev": 4.745}
{"bond": "C-H", "radicals_formed": "NC(=O)c1c[c]c(Br)cn1 + [H]", "enthalpy_of_homolysis_ev": 4.930}
{"bond": "C-H", "radicals_formed": "NC(=O)c1[c]cc(Br)cn1 + [H]", "enthalpy_of_homolysis_ev": 5.013}
{"bond": "N-H", "radicals_formed": "[NH]C(=O)c1ccc(Br)cn1 + [H]", "enthalpy_of_homolysis_ev": 5.056}

## NC(=O)c1ccc(C(=O)O)cn1

{"bond": "C-C", "radicals_formed": "N[C]=O + O=C(O)c1cc[c]nc1", "enthalpy_of_homolysis_ev": 4.325}
{"bond": "C-N", "radicals_formed": "[NH2] + O=[C]c1ccc(C(=O)O)cn1", "enthalpy_of_homolysis_ev": 4.580}
{"bond": "C-C", "radicals_formed": "NC(=O)c1cc[c]cn1 + O=[C]O", "enthalpy_of_homolysis_ev": 4.620}
{"bond": "C-H", "radicals_formed": "NC(=O)c1ccc(C(=O)O)[c]n1 + [H]", "enthalpy_of_homolysis_ev": 4.736}
{"bond": "C-O", "radicals_formed": "NC(=O)c1ccc([C]=O)cn1 + [OH]", "enthalpy_of_homolysis_ev": 4.777}
{"bond": "O-H", "radicals_formed": "NC(=O)c1ccc(C([O])=O)cn1 + [H]", "enthalpy_of_homolysis_ev": 4.803}
{"bond": "C-H", "radicals_formed": "NC(=O)c1c[c]c(C(=O)O)cn1 + [H]", "enthalpy_of_homolysis_ev": 4.929}
{"bond": "C-H", "radicals_formed": "NC(=O)c1[c]cc(C(=O)O)cn1 + [H]", "enthalpy_of_homolysis_ev": 5.032}
{"bond": "N-H", "radicals_formed": "[NH]C(=O)c1ccc(C(=O)O)cn1 + [H]", "enthalpy_of_homolysis_ev": 5.063}

## NC(=O)c1ccc(C(F)(F)F)cn1

{"bond": "C-C", "radicals_formed": "N[C]=O + FC(F)(F)c1cc[c]nc1", "enthalpy_of_homolysis_ev": 4.329}
{"bond": "C-N", "radicals_formed": "[NH2] + O=[C]c1ccc(C(F)(F)F)cn1", "enthalpy_of_homolysis_ev": 4.586}
{"bond": "C-H", "radicals_formed": "NC(=O)c1ccc(C(F)(F)F)[c]n1 + [H]", "enthalpy_of_homolysis_ev": 4.726}
{"bond": "C-C", "radicals_formed": "NC(=O)c1cc[c]cn1 + F[C](F)F", "enthalpy_of_homolysis_ev": 4.751}
{"bond": "C-H", "radicals_formed": "NC(=O)c1c[c]c(C(F)(F)F)cn1 + [H]", "enthalpy_of_homolysis_ev": 4.941}
{"bond": "C-H", "radicals_formed": "NC(=O)c1[c]cc(C(F)(F)F)cn1 + [H]", "enthalpy_of_homolysis_ev": 5.044}
{"bond": "N-H", "radicals_formed": "[NH]C(=O)c1ccc(C(F)(F)F)cn1 + [H]", "enthalpy_of_homolysis_ev": 5.072}
{"bond": "C-F", "radicals_formed": "NC(=O)c1ccc([C](F)F)cn1 + [F]", "enthalpy_of_homolysis_ev": 5.102}

## NC(=O)c1ccc(C(N)=O)nc1

{"bond": "C-N", "radicals_formed": "[NH2] + NC(=O)c1ccc([C]=O)cn1", "enthalpy_of_homolysis_ev": 4.290}
{"bond": "C-C", "radicals_formed": "NC(=O)c1cc[c]nc1 + N[C]=O", "enthalpy_of_homolysis_ev": 4.326}
{"bond": "C-C", "radicals_formed": "N[C]=O + NC(=O)c1cc[c]cn1", "enthalpy_of_homolysis_ev": 4.360}
{"bond": "C-N", "radicals_formed": "NC(=O)c1ccc([C]=O)nc1 + [NH2]", "enthalpy_of_homolysis_ev": 4.561}
{"bond": "C-H", "radicals_formed": "NC(=O)c1[c]nc(C(N)=O)cc1 + [H]", "enthalpy_of_homolysis_ev": 4.581}
{"bond": "C-H", "radicals_formed": "NC(=O)c1[c]cc(C(N)=O)nc1 + [H]", "enthalpy_of_homolysis_ev": 4.793}
{"bond": "N-H", "radicals_formed": "[NH]C(=O)c1ccc(C(N)=O)nc1 + [H]", "enthalpy_of_homolysis_ev": 4.812}
{"bond": "C-H", "radicals_formed": "NC(=O)c1c[c]c(C(N)=O)nc1 + [H]", "enthalpy_of_homolysis_ev": 5.024}
{"bond": "N-H", "radicals_formed": "[NH]C(=O)c1ccc(C(N)=O)cn1 + [H]", "enthalpy_of_homolysis_ev": 5.053}

## NC(=O)c1ccc(C2CC2)nc1

{"bond": "C-N", "radicals_formed": "[NH2] + O=[C]c1ccc(C2CC2)nc1", "enthalpy_of_homolysis_ev": 4.259}
{"bond": "C-H", "radicals_formed": "NC(=O)c1ccc([C]2CC2)nc1 + [H]", "enthalpy_of_homolysis_ev": 4.375}
{"bond": "C-C", "radicals_formed": "N[C]=O + [c]1ccc(C2CC2)nc1", "enthalpy_of_homolysis_ev": 4.411}
{"bond": "C-H", "radicals_formed": "NC(=O)c1[c]nc(C2CC2)cc1 + [H]", "enthalpy_of_homolysis_ev": 4.522}
{"bond": "C-H", "radicals_formed": "NC(=O)c1ccc(C2[CH]C2)nc1 + [H]", "enthalpy_of_homolysis_ev": 4.726}
{"bond": "N-H", "radicals_formed": "[NH]C(=O)c1ccc(C2CC2)nc1 + [H]", "enthalpy_of_homolysis_ev": 4.798}
{"bond": "C-H", "radicals_formed": "NC(=O)c1[c]cc(C2CC2)nc1 + [H]", "enthalpy_of_homolysis_ev": 4.798}
{"bond": "C-C", "radicals_formed": "NC(=O)c1cc[c]nc1 + [CH]1CC1", "enthalpy_of_homolysis_ev": 4.847}
{"bond": "C-H", "radicals_formed": "NC(=O)c1c[c]c(C2CC2)nc1 + [H]", "enthalpy_of_homolysis_ev": 4.908}